Computed enthalpies of isomers (isolated molecules, 298.15 K)

C16H24N2O (±1.2 kJ/mol)

isomer: relative enthalpy (kJ/mol)
- C/C(=C/c1c(CO)cnnc1C(C)(C)C)C1CCC1: 4
- C/C(=C\c1c(CO)cnnc1C(C)(C)C)C1CCC1: 0

C8H11NO5 (±3 kJ/mol)

- CC(=O)O[C@H]1C[C@H]([N+](=O)[O-])CCC1=O: 360
- COC(=O)C(=O)CCC(=O)NC(C)=O: 92
- CC(=O)N/C=C\C(=O)OCOC(C)=O: 76
- COC(=O)[C@H]1COC(=O)[C@@H]1NC(C)=O: 68
- COC(=O)[C@H]1C[C@@H](NC(C)=O)OC1=O: 51
- O=C(O)C[C@H]1C(=O)NC(=O)[C@@H]1CCO: 0

C15H27N3O2S (±1.3 kJ/mol)

- O=S(=O)(N[C@]12CCNCC[C@@H]1CC2)[C@@]12CCC[C@H]1NCC2: 65
- O=S(=O)(N[C@]12CCNCC[C@H]1CC2)[C@@]12CCC[C@H]1NCC2: 57
- O=S(=O)(N[C@]12CCNCC[C@H]1CC2)[C@@]12CCC[C@@H]1NCC2: 19
- O=S(=O)(N[C@]12CCNCC[C@H]1CC2)[C@]12CCC[C@H]1NCC2: 0

C13H14F3NO (±1.2 kJ/mol)

- NC(=O)[C@H]1CC[C@H](c2ccc(C(F)(F)F)cc2)C1: 5
- NC(=O)[C@H]1CC[C@@H](c2ccc(C(F)(F)F)cc2)C1: 0

C7H8O3 (±0.8 kJ/mol)

- COC(=O)/C=C\C=C/C=O: 18
- COC(=O)/C=C/C=C\C=O: 11
- COC(=O)/C=C\C=C\C=O: 5
- COC(=O)/C=C/C=C/C=O: 0

C9H12O4 (±1 kJ/mol)

- C=CC/C(O)=C\C(=O)CCC(=O)O: 40
- C=CC/C(O)=C/C(=O)CCC(=O)O: 0

C9H14F3NO2 (±1 kJ/mol)

- CC(=O)N[C@H]1OC[C@@H](C)[C@@]1(C)C(F)(F)F: 7
- CC(=O)N[C@H]1OC[C@H](C)[C@]1(C)C(F)(F)F: 6
- CC(=O)N[C@H]1OC[C@@H](C)[C@]1(C)C(F)(F)F: 3
- CC(=O)N[C@H]1OC[C@H](C)[C@@]1(C)C(F)(F)F: 0

C9H9ClN2 (±2 kJ/mol)

- Clc1ccc(C2=NNCC2)cc1: 138
- N/C=C\C=N\c1ccc(Cl)cc1: 106
- N#C[C@H](CCl)Cc1ccncc1: 89
- N#CCC[C@H](Cl)c1ccncc1: 83
- N#C[C@](N)(CCl)c1ccccc1: 81
- N#C[C@H](N)Cc1ccc(Cl)cc1: 77
- NCc1ccc2c(Cl)c[nH]c2c1: 57
- NCc1c[nH]c2cc(Cl)ccc12: 48
- NCc1cccc2cc(Cl)[nH]c12: 40
- NCc1cc2cccc(Cl)c2[nH]1: 31
- CCc1ccc2nc(Cl)[nH]c2c1: 19
- CCc1nc2ccc(Cl)cc2[nH]1: 0